Conformers (computed, gas phase, atoms numbered as in the SMILES, hydrogens last, ±0.1 kcal/mol)

CC(C)(C)C/C=C/C1CC1:

{"conformer": "1", "shape": "C1-C2-C5-C6 -180°; C2-C5-C6-C7 -113°; C6-C7-C8-C9 146°", "energy_above_the_lowest_kcal_per_mol": 0.00}
{"conformer": "2", "shape": "C1-C2-C5-C6 62°; C2-C5-C6-C7 -112°; C6-C7-C8-C9 -21°", "energy_above_the_lowest_kcal_per_mol": 0.96}
{"conformer": "3", "shape": "C1-C2-C5-C6 -63°; C2-C5-C6-C7 112°; C6-C7-C8-C9 -94°", "energy_above_the_lowest_kcal_per_mol": 1.09}
{"conformer": "4", "shape": "C1-C2-C5-C6 -61°; C2-C5-C6-C7 -114°; C6-C7-C8-C9 34°", "energy_above_the_lowest_kcal_per_mol": 1.76}
{"conformer": "5", "shape": "C1-C2-C5-C6 -61°; C2-C5-C6-C7 -1°; C6-C7-C8-C9 -24°", "energy_above_the_lowest_kcal_per_mol": 4.96}

CC(C)(C)C/C=C\C1CC1:

{"conformer": "1", "shape": "C1-C2-C5-C6 175°; C2-C5-C6-C7 100°; C6-C7-C8-C9 -142°", "energy_above_the_lowest_kcal_per_mol": 0.00}
{"conformer": "2", "shape": "C1-C2-C5-C6 -176°; C2-C5-C6-C7 -103°; C6-C7-C8-C9 -146°", "energy_above_the_lowest_kcal_per_mol": 0.01}
{"conformer": "3", "shape": "C1-C2-C5-C6 -179°; C2-C5-C6-C7 -111°; C6-C7-C8-C9 -75°", "energy_above_the_lowest_kcal_per_mol": 2.07}
{"conformer": "4", "shape": "C1-C2-C5-C6 -59°; C2-C5-C6-C7 -129°; C6-C7-C8-C9 63°", "energy_above_the_lowest_kcal_per_mol": 2.29}
{"conformer": "5", "shape": "C1-C2-C5-C6 -60°; C2-C5-C6-C7 -123°; C6-C7-C8-C9 -38°", "energy_above_the_lowest_kcal_per_mol": 4.04}

CC(C)(C)C/C=C\C=O:

{"conformer": "1", "shape": "C1-C2-C5-C6 55°; C2-C5-C6-C7 106°; C6-C7-C8-O9 -179°", "energy_above_the_lowest_kcal_per_mol": 0.00}
{"conformer": "2", "shape": "C1-C2-C5-C6 63°; C2-C5-C6-C7 -106°; C6-C7-C8-O9 12°", "energy_above_the_lowest_kcal_per_mol": 1.08}

CC(C)(C)C/C=C/C=[N+]=[N-]:

{"conformer": "1", "shape": "C1-C2-C5-C6 -59°; C2-C5-C6-C7 -114°; C6-C7-C8-N9 179°", "energy_above_the_lowest_kcal_per_mol": 0.00}
{"conformer": "2", "shape": "C1-C2-C5-C6 61°; C2-C5-C6-C7 -114°; C6-C7-C8-N9 -1°", "energy_above_the_lowest_kcal_per_mol": 0.08}
{"conformer": "3", "shape": "C1-C2-C5-C6 62°; C2-C5-C6-C7 0°; C6-C7-C8-N9 180°", "energy_above_the_lowest_kcal_per_mol": 4.04}
{"conformer": "4", "shape": "C1-C2-C5-C6 -180°; C2-C5-C6-C7 0°; C6-C7-C8-N9 0°", "energy_above_the_lowest_kcal_per_mol": 4.24}